# Computed proton affinities (gas phase, 298.15 K, machine-learned potential, ±2 kJ/mol)

## O=C(O)Cc1ccc([N+](=O)[O-])[nH]1

ion formed: atom, proton affinity (kJ/mol)
O=[N+]([O-])c1ccc(CC(O)=[OH+])[nH]1: O, 781.8

## O=C(O)c1ccc(Br)[nH]1

OC(=[OH+])c1ccc(Br)[nH]1: O, 837.3

## O=C(O)c1ccc(C(F)(F)F)[nH]1

OC(=[OH+])c1ccc(C(F)(F)F)[nH]1: O, 810.7

## O=C(O)c1ccc(C2CC2)[nH]1

OC(=[OH+])c1ccc(C2CC2)[nH]1: O, 871.9

## O=C(O)c1ccc(CCl)[nH]1

OC(=[OH+])c1ccc(CCl)[nH]1: O, 849.2

## O=C(O)c1ccc(F)[nH]1

OC(=[OH+])c1ccc(F)[nH]1: O, 835.8

## O=Cc1ccc(Br)[nH]1

[OH+]=Cc1ccc(Br)[nH]1: O, 872.3